# Calculated enthalpies of isomers (isolated molecules, 298.15 K)

## C8H15NO4Si (±0.2 kcal/mol)

| isomer | enthalpy above the lowest of these (kcal/mol) |
| --- | --- |
| C[Si](C)(C)/C=N/OC(=O)CCC(=O)O | 0.2 |
| C[Si](C)(C)/C=N\OC(=O)CCC(=O)O | 0.0 |

## C8H12O4 (±0.5 kcal/mol)

| isomer | enthalpy above the lowest of these (kcal/mol) |
| --- | --- |
| C#CC(CCC(=O)O)(OC)OC | 53.8 |
| CC#CCC(OC)(OC)C(=O)O | 52.9 |
| COC(=O)C/C(O)=C/CC(C)=O | 11.7 |
| CC(=O)C/C=C(\O)CCC(=O)O | 0.0 |

## C10H22N8O4P2 (±0.3 kcal/mol)

| isomer | enthalpy above the lowest of these (kcal/mol) |
| --- | --- |
| COC(=O)ONc1ncnc([P@@](C)[C@@](CN)(NO)[P@](C)CNN)n1 | 6.7 |
| COC(=O)ONc1ncnc([P@@](C)[C@](CN)(NO)[P@@](C)CNN)n1 | 4.6 |
| COC(=O)ONc1ncnc([P@@](C)[C@](CN)(NO)[P@](C)CNN)n1 | 0.2 |
| COC(=O)ONc1ncnc([P@@](C)[C@@](CN)(NO)[P@@](C)CNN)n1 | 0.0 |